## Bonds broken and formed, calculated (isolated molecules, 298.15 K, bond dissociation enthalpies in kJ/mol, from a machine-learned potential, ±1.8 kJ/mol)

O=CCCF + F -> O=C(F)CCF + [H][H]: ΔH 1.7 kJ/mol
  broken: C-H in O=CCCF 375.7, F-H in F 570.3
  formed: C-F in O=C(F)CCF 508.9, H-H in [H][H] 435.4